Calculated electron affinities of radicals (gas phase, 298.15 K, machine-learned potential, ±2 kJ/mol)

radical,anion,electron affinity (kJ/mol)
[O]CCc1ccc(OC(F)(F)F)cc1,[O-]CCc1ccc(OC(F)(F)F)cc1,225